Conformers of CC(=O)NCC(=N)OCP(C)C (computed, gas phase, atoms numbered as in the SMILES, hydrogens last, from a machine-learned potential, ±0.4 kJ/mol)

conformer,shape,relative energy (kJ/mol)
1,C1-C2-N4-C5 179°; C2-N4-C5-C6 95°; N4-C5-C6-N7 -1°; C5-C6-O8-C9 178°; C6-O8-C9-P10 -173°,0.0
2,C1-C2-N4-C5 171°; C2-N4-C5-C6 -66°; N4-C5-C6-N7 160°; C5-C6-O8-C9 -179°; C6-O8-C9-P10 -100°,1.5
3,C1-C2-N4-C5 -176°; C2-N4-C5-C6 -101°; N4-C5-C6-N7 6°; C5-C6-O8-C9 -178°; C6-O8-C9-P10 179°,4.2
4,C1-C2-N4-C5 176°; C2-N4-C5-C6 -81°; N4-C5-C6-N7 69°; C5-C6-O8-C9 180°; C6-O8-C9-P10 178°; hydrogen bond N7-H···O3 2.30 Å,4.6
5,C1-C2-N4-C5 -176°; C2-N4-C5-C6 170°; N4-C5-C6-N7 -1°; C5-C6-O8-C9 179°; C6-O8-C9-P10 179°,5.9